**Proton affinities, calculated (isolated molecules, 298.15 K, from a machine-learned potential, ±0.5 kcal/mol)**

CC(CS(C)(=O)=O)CS(C)(=O)=O:

ion formed	atom	proton affinity (kcal/mol)
CC(CS(C)(=O)=O)CS(C)(=O)=[OH+]	O	209.9

CC(CS)CBr:

ion formed	atom	proton affinity (kcal/mol)
CC(C[SH2+])CBr	S	191.7

CC(CS)CC(=O)O:

ion formed	atom	proton affinity (kcal/mol)
CC(CS)CC(O)=[OH+]	O	202.6

CC(CS)CC(F)(F)F:

ion formed	atom	proton affinity (kcal/mol)
CC(C[SH2+])CC(F)(F)F	S	188.8

CC(CS)CCc1ccccc1:

ion formed	atom	proton affinity (kcal/mol)
CC(C[SH2+])CCc1ccccc1	S	202.0

CC(CS)CN(C)C:

ion formed	atom	proton affinity (kcal/mol)
CC(CS)C[NH+](C)C	N	232.2

CC(CS)CS:

ion formed	atom	proton affinity (kcal/mol)
CC(CS)C[SH2+]	S	197.3

CC(C[N+](=O)[O-])CS(C)(=O)=O:

ion formed	atom	proton affinity (kcal/mol)
CC(C[N+](=O)[O-])CS(C)(=O)=[OH+]	O	201.4